## Computed bonds broken and formed (gas phase, 298.15 K, bond dissociation enthalpies in kJ/mol, ±2 kJ/mol)

OC1CCCO1 + O → OO + C1CCOC1
Broken: O-C in OC1CCCO1 413.4, O-H in O 496.4
Formed: O-O in OO 209.5, C-H in C1CCOC1 390.2
ΔH = 909.8 - 599.7 = 310.1 kJ/mol

[SiH3]C1CCCO1 + C → C[SiH3] + C1CCOC1
Broken: Si-C in [SiH3]C1CCCO1 318.9, C-H in C 438.0
Formed: Si-C in C[SiH3] 371.7, C-H in C1CCOC1 390.2
ΔH = 756.9 - 761.9 = -5.0 kJ/mol

c1ccc(CC2CCCO2)cc1 + ClCl → ClC1COC(Cc2ccccc2)C1 + Cl
Broken: C-H in c1ccc(CC2CCCO2)cc1 411.5, Cl-Cl in ClCl 242.0
Formed: C-Cl in ClC1COC(Cc2ccccc2)C1 349.3, H-Cl in Cl 431.1
ΔH = 653.5 - 780.4 = -126.9 kJ/mol

c1ccc(OC2CCCO2)cc1 + ClCl → Cl + Clc1ccccc1OC1CCCO1
Broken: H-C in c1ccc(OC2CCCO2)cc1 473.8, Cl-Cl in ClCl 242.0
Formed: H-Cl in Cl 431.1, C-Cl in Clc1ccccc1OC1CCCO1 402.9
ΔH = 715.8 - 834.0 = -118.2 kJ/mol